Calculated positions (Å), a relaxed molecule. Atoms in the order of the SMILES, hydrogens last

C1: at (0.658, -1.568, 2.607)
C2: at (1.615, -0.661, 2.741)
Cl3: at (1.572, 0.522, 4.009)
C4: at (2.846, -0.524, 1.889)
O5: at (2.860, -1.401, 0.786)
C6: at (2.108, -1.042, -0.291)
C7: at (1.306, 0.018, -0.392)
O8: at (0.716, 0.285, -1.607)
C9: at (-0.631, 0.542, -1.579)
C10: at (-1.445, 0.233, -0.495)
C11: at (-2.806, 0.525, -0.566)
C12: at (-3.349, 1.109, -1.701)
C13: at (-2.521, 1.404, -2.781)
C14: at (-1.164, 1.127, -2.725)
H15: at (0.726, -2.289, 1.804)
H16: at (-0.182, -1.601, 3.281)
H17: at (2.953, 0.513, 1.560)
H18: at (3.719, -0.778, 2.489)
H19: at (2.237, -1.723, -1.118)
H20: at (1.098, 0.722, 0.402)
H21: at (-1.031, -0.240, 0.384)
H22: at (-3.440, 0.286, 0.276)
H23: at (-4.406, 1.331, -1.748)
H24: at (-2.933, 1.856, -3.672)
H25: at (-0.505, 1.353, -3.550)

Bonds of each atom but hydrogen, with their lengths:
C1: C2 1.325, H15 1.081, H16 1.077
C2: C1 1.325, Cl3 1.735, C4 1.503
Cl3: C2 1.735
C4: C2 1.503, O5 1.409, H17 1.093, H18 1.089
O5: C4 1.409, C6 1.362
C6: O5 1.362, C7 1.333, H19 1.079
C7: C6 1.333, O8 1.377, H20 1.081
O8: C7 1.377, C9 1.372
C9: O8 1.372, C10 1.390, C14 1.393
C10: C9 1.390, C11 1.394, H21 1.081
C11: C10 1.394, C12 1.387, H22 1.081
C12: C11 1.387, C13 1.392, H23 1.081
C13: C12 1.392, C14 1.386, H24 1.081
C14: C9 1.393, C13 1.386, H25 1.080

Double bonds: C1=C2, C6=C7
Aromatic bonds: C9:C10, C9:C14, C10:C11, C11:C12, C12:C13, C13:C14

SMILES: C=C(Cl)CO/C=C/Oc1ccccc1